A distorted molecule, calculated positions (Å) and forces (eV/Å, ±0.009). Atoms in the order of the SMILES, hydrogens last

# C[S@@](=O)/C=C/[C@H]1C[C@@H]1[SiH3]

Energy above the relaxed shape: 6.239 eV

C1: at (-3.365, -0.767, -1.642); force (8.713, -4.346, 0.476)
S2: at (-2.081, 0.243, -2.675); force (-0.879, 2.721, 6.513)
O3: at (-2.322, 1.724, -1.956); force (0.749, -3.761, -2.730)
C4: at (-0.695, -0.439, -1.558); force (-2.747, 11.021, 1.906)
C5: at (-0.112, 0.471, -0.697); force (-1.094, -2.631, -1.435)
C6: at (1.085, 0.212, 0.066); force (-0.333, -7.980, -0.638)
C7: at (2.031, 1.139, 0.375); force (8.483, 3.769, -1.439)
C8: at (1.331, 0.664, 1.517); force (-7.216, 5.703, -2.159)
Si9: at (2.038, -0.279, 2.695); force (-3.201, -2.631, 6.633)
H10: at (-4.154, -0.654, -2.083); force (-9.032, 2.413, -4.321)
H11: at (-3.406, -0.732, -0.579); force (0.632, 0.635, 0.524)
H12: at (-3.225, -1.881, -2.024); force (0.483, 1.737, 1.183)
H13: at (-0.351, -1.273, -1.723); force (3.404, -8.671, -1.920)
H14: at (-0.580, 1.382, -0.496); force (-0.827, 1.582, -0.270)
H15: at (1.544, -0.894, -0.053); force (-1.272, 2.401, -0.129)
H16: at (3.242, 0.823, 0.410); force (-3.262, 0.793, -0.666)
H17: at (1.925, 2.134, -0.059); force (0.033, -0.036, 0.606)
H18: at (0.375, 1.492, 1.651); force (2.686, -2.523, 0.727)
H19: at (0.938, -1.476, 3.358); force (1.320, 2.004, -0.910)
H20: at (2.626, 0.365, 3.872); force (-0.141, 0.581, 0.093)
H21: at (2.956, -1.152, 2.395); force (3.501, -2.784, -2.044)